## Vibrations of CC(=O)N/C=C/C=C\c1ccco1, C10H11NO2 (calculated, gas phase, harmonic)

Vibrational wavenumbers, cm⁻¹: 28, 39, 45, 58, 89, 139, 170, 189, 235, 299, 312, 408, 486, 489, 529, 590, 604, 622, 651, 679, 740, 768, 773, 821, 867, 878, 900, 939, 959, 961, 1005, 1006, 1033, 1057, 1102, 1111, 1184, 1205, 1240, 1242, 1256, 1301, 1313, 1324, 1405, 1426, 1428, 1477, 1495, 1510, 1549, 1599, 1672, 1695, 1766, 3056, 3133, 3156, 3159, 3187, 3198, 3217, 3258, 3269, 3292, 3643
Zero-point energy: 504 kJ/mol
Entropy at 298.15 K (vibrations below 60 cm^-1 counted as 60): 479.2 J/(mol K)
Rotational constants (GHz): 2.394, 0.269, 0.242